# Geometry (calculated, isolated molecules, Å, at the energy minimum)

## COC(=O)[C@H]1C(=O)N[C@H]1C(=O)OC, C7H9NO5

22
COC(=O)[C@H]1C(=O)N[C@H]1C(=O)OC C7H9NO5
C 1.5172 -1.9587 -0.1411
H 3.1902 -0.7727 -0.7871
H -0.6758 3.6822 0.4785
C -0.7747 -0.8950 0.0827
C -2.9869 -1.6128 -0.0264
H 0.8234 3.7911 -0.4875
C 0.5523 -1.1158 0.7477
O 0.4451 2.0065 0.5072
O 1.7399 1.4969 -1.2660
H -3.6257 -2.2926 0.5240
C 1.2744 1.2291 -0.1916
H -0.5519 2.8474 -1.0973
O 1.4660 -3.0404 -0.6480
H -3.3759 -0.5991 0.0108
C -0.0163 3.1621 -0.2058
H 2.0508 0.3033 1.5573
O -0.9630 -0.1512 -0.8459
C 1.6278 -0.0069 0.6020
N 2.4525 -0.9599 -0.1271
H -2.8910 -1.9251 -1.0624
H 0.4317 -1.5123 1.7504
O -1.7104 -1.6763 0.6256

Rotational constants (GHz): 1.008, 0.736, 0.483

## CCC(=O)OC(=O)Cc1ccc(C)cc1, C12H14O3

29
CCC(=O)OC(=O)Cc1ccc(C)cc1 C12H14O3
C -0.6176 1.4118 0.2335
H 0.5579 -0.3435 -4.1069
H 1.1448 -3.6828 0.7611
O 1.2245 2.6454 3.0034
C 1.3267 -1.6211 1.3460
H 1.4414 -1.2232 0.3351
H 0.9279 2.7298 -0.4674
H -2.1316 -0.0544 0.6149
H -0.3988 -2.8388 0.9190
C 0.5953 -2.9492 1.3471
C 0.6054 -0.5692 2.1327
C 0.6751 1.8071 2.3602
O -0.4435 -0.6914 2.6993
H -2.0482 -1.0222 -1.6495
C 0.3213 1.3575 -1.9955
H -1.0269 0.3431 -4.4352
H 1.0189 1.7550 -2.7216
H 2.3344 -1.7047 1.7553
H -0.8992 -1.2797 -3.7653
C -1.4493 0.3538 -0.1189
H -1.4195 1.5287 2.2193
C -0.6349 1.9924 1.6244
C -0.5099 0.2934 -2.3530
C -1.3947 -0.1971 -1.3968
O 1.3267 0.5954 2.1545
C -0.4654 -0.2820 -3.7402
C 0.2686 1.9093 -0.7236
H -0.8093 3.0665 1.6081
H 0.4799 -3.3300 2.3596

Rotational constants (GHz): 0.828, 0.479, 0.361